Conformers (calculated, gas phase, atoms numbered as in the SMILES, hydrogens last, from a machine-learned potential, ±0.4 kJ/mol):

**CC(=O)C/C=C/[C@@H]1C[C@@H]1P(C)C**

conformer  shape                                                                        energy above the lowest (kJ/mol)
1          C1-C2-C4-C5 -85°; C2-C4-C5-C6 104°; C5-C6-C7-C8 -159°; C8-C9-P10-C11 98°     0.0
2          C1-C2-C4-C5 82°; C2-C4-C5-C6 -113°; C5-C6-C7-C8 -149°; C8-C9-P10-C11 100°    1.5
3          C1-C2-C4-C5 172°; C2-C4-C5-C6 112°; C5-C6-C7-C8 -163°; C8-C9-P10-C11 105°    1.7
4          C1-C2-C4-C5 165°; C2-C4-C5-C6 -130°; C5-C6-C7-C8 -151°; C8-C9-P10-C11 -160°  2.7
5          C1-C2-C4-C5 76°; C2-C4-C5-C6 -115°; C5-C6-C7-C8 -27°; C8-C9-P10-C11 98°      3.8

**CC(=O)C/C=C/[C@@H]1C[C@H]1P(C)C**

conformer  shape                                                                      energy above the lowest (kJ/mol)
1          C1-C2-C4-C5 -171°; C2-C4-C5-C6 127°; C5-C6-C7-C8 95°; C8-C9-P10-C11 -94°   0.0
2          C1-C2-C4-C5 167°; C2-C4-C5-C6 -128°; C5-C6-C7-C8 -23°; C8-C9-P10-C11 -95°  0.2
3          C1-C2-C4-C5 85°; C2-C4-C5-C6 -114°; C5-C6-C7-C8 93°; C8-C9-P10-C11 163°    0.6
4          C1-C2-C4-C5 -86°; C2-C4-C5-C6 115°; C5-C6-C7-C8 -21°; C8-C9-P10-C11 -96°   0.8

**CC(=O)C/C=C\[C@@H]1C[C@@H]1P(C)C**

conformer  shape                                                                       energy above the lowest (kJ/mol)
1          C1-C2-C4-C5 81°; C2-C4-C5-C6 -100°; C5-C6-C7-C8 -151°; C8-C9-P10-C11 98°    0.0
2          C1-C2-C4-C5 71°; C2-C4-C5-C6 78°; C5-C6-C7-C8 -154°; C8-C9-P10-C11 100°     0.6
3          C1-C2-C4-C5 63°; C2-C4-C5-C6 -113°; C5-C6-C7-C8 -149°; C8-C9-P10-C11 97°    1.9
4          C1-C2-C4-C5 169°; C2-C4-C5-C6 -129°; C5-C6-C7-C8 179°; C8-C9-P10-C11 -155°  3.7
5          C1-C2-C4-C5 45°; C2-C4-C5-C6 94°; C5-C6-C7-C8 -28°; C8-C9-P10-C11 93°       7.1